Computed bond dissociation enthalpy by substituent (isolated molecules, 298.15 K, machine-learned potential, ±0.02 eV)

substituent,molecule,product,bond dissociation enthalpy (eV)
dihydroxyboryl,OB(O)C=C=Cc1ccco1,OB(O)[C]=C=Cc1ccco1 + [H],3.385
2-furyl,C(=Cc1ccco1)=Cc1ccco1,[C](=C=Cc1ccco1)c1ccco1 + [H],3.438
isopropyl,CC(C)C=C=Cc1ccco1,CC(C)[C]=C=Cc1ccco1 + [H],3.464
2-oxopropyl,CC(=O)CC=C=Cc1ccco1,CC(=O)C[C]=C=Cc1ccco1 + [H],3.496
H,C=C=Cc1ccco1,[CH]=C=Cc1ccco1 + [H],3.532
trifluoromethoxy,FC(F)(F)OC=C=Cc1ccco1,FC(F)(F)O[C]=C=Cc1ccco1 + [H],3.968

substituent,molecule,product,bond dissociation enthalpy (eV)
benzyl,CC(CCCc1ccccc1)OP(=O)(O)O,C[C](CCCc1ccccc1)OP(=O)(O)O + [H],4.183
hydroxymethyl,CC(CCCO)OP(=O)(O)O,C[C](CCCO)OP(=O)(O)O + [H],4.194
methylsulfonyl,CC(CCS(C)(=O)=O)OP(=O)(O)O,C[C](CCS(C)(=O)=O)OP(=O)(O)O + [H],4.198
cyano,CC(CCC#N)OP(=O)(O)O,C[C](CCC#N)OP(=O)(O)O + [H],4.258
H,CCC(C)OP(=O)(O)O,CC[C](C)OP(=O)(O)O + [H],4.261
cyclopropyl,CC(CCC1CC1)OP(=O)(O)O,C[C](CCC1CC1)OP(=O)(O)O + [H],4.270
fluoro,CC(CCF)OP(=O)(O)O,C[C](CCF)OP(=O)(O)O + [H],4.273
hydroxy,CC(CCO)OP(=O)(O)O,C[C](CCO)OP(=O)(O)O + [H],4.279

substituent,molecule,product,bond dissociation enthalpy (eV)
vinyl,C=CCCC(C)O,[CH2]C=C + [CH2]C(C)O,3.275
phenyl,CC(O)CCc1ccccc1,[CH2]C(C)O + [CH2]c1ccccc1,3.407
ethynyl,C#CCCC(C)O,C#C[CH2] + [CH2]C(C)O,3.459
methylthio,CSCCC(C)O,[CH2]SC + [CH2]C(C)O,3.633
formyl,CC(O)CCC=O,[CH2]C(C)O + [CH2]C=O,3.654
mercapto,CC(O)CCS,[CH2]C(C)O + [CH2]S,3.662
cyano,CC(O)CCC#N,[CH2]C(C)O + [CH2]C#N,3.688
dimethylamino,CC(O)CCN(C)C,[CH2]C(C)O + [CH2]N(C)C,3.697
acetyl,CC(=O)CCC(C)O,[CH2]C(C)=O + [CH2]C(C)O,3.711
amino,CC(O)CCN,[CH2]C(C)O + [CH2]N,3.721
cyclopropyl,CC(O)CCC1CC1,[CH2]C(C)O + [CH2]C1CC1,3.773
methoxycarbonyl,COC(=O)CCC(C)O,[CH2]C(=O)OC + [CH2]C(C)O,3.808
carboxy,CC(O)CCC(=O)O,[CH2]C(C)O + [CH2]C(=O)O,3.812
acetamido,CC(=O)NCCC(C)O,[CH2]NC(C)=O + [CH2]C(C)O,3.837
hydroxy,CC(O)CCO,[CH2]C(C)O + [CH2]O,3.852
carbamoyl,CC(O)CCC(N)=O,[CH2]C(C)O + [CH2]C(N)=O,3.863
methyl,CCCC(C)O,[CH2]C + [CH2]C(C)O,3.864
methoxy,COCCC(C)O,[CH2]OC + [CH2]C(C)O,3.871
isopropyl,CC(C)CCC(C)O,[CH2]C(C)C + [CH2]C(C)O,3.872
tert-butyl,CC(O)CCC(C)(C)C,[CH2]C(C)O + [CH2]C(C)(C)C,3.876
ethyl,CCCCC(C)O,[CH2]CC + [CH2]C(C)O,3.879
chloro,CC(O)CCCl,[CH2]C(C)O + [CH2]Cl,3.902
H,CCC(C)O,[CH3] + [CH2]C(C)O,3.908
benzyl,CC(O)CCCc1ccccc1,[CH2]C(C)O + [CH2]Cc1ccccc1,3.922
bromo,CC(O)CCBr,[CH2]C(C)O + [CH2]Br,3.955
hydroxymethyl,CC(O)CCCO,[CH2]C(C)O + [CH2]CO,3.967
nitro,CC(O)CC[N+](=O)[O-],[CH2]C(C)O + [CH2][N+](=O)[O-],4.000
aminomethyl,CC(O)CCCN,[CH2]C(C)O + [CH2]CN,4.027
acetoxy,CC(=O)OCCC(C)O,[CH2]OC(C)=O + [CH2]C(C)O,4.040
fluoro,CC(O)CCF,[CH2]C(C)O + [CH2]F,4.041
trifluoromethyl,CC(O)CCC(F)(F)F,[CH2]C(C)O + [CH2]C(F)(F)F,4.086
methylsulfonyl,CC(O)CCS(C)(=O)=O,[CH2]C(C)O + [CH2]S(C)(=O)=O,4.133